Computed bond lengths and angles (gas phase, atoms numbered as in the SMILES, hydrogens last):

CSc1cc(N)cc(S)c1:

bond: length (Å)
C1-S2: 1.795
S2-C3: 1.758
C3:C4: 1.395
C4:C5: 1.391
C5-N6: 1.393
C5:C7: 1.397
C7:C8: 1.388
C8-S9: 1.765
C8:C10: 1.396
C10:C3: 1.392

angle: value (degrees)
C1-S2-C3: 102.9
S2-C3-C4: 115.8
S2-C3-C10: 123.8
C4-C3-C10: 120.4
C3-C4-C5: 120.3
C4-C5-N6: 120.3
C4-C5-C7: 119.6
N6-C5-C7: 120.0
C5-C7-C8: 119.7
C7-C8-S9: 117.2
C7-C8-C10: 121.1
S9-C8-C10: 121.7
C8-C10-C3: 118.9

CSc1ccccc1[C@@](C)(F)c1cc2ncncc2c(Cl)c1O:

bond: length (Å)
C1-S2: 1.806
S2-C3: 1.775
C3:C4: 1.394
C4:C5: 1.389
C5:C6: 1.388
C6:C7: 1.390
C7:C8: 1.394
C8-C9: 1.513
C9-C10: 1.517
C9-F11: 1.424
C9-C12: 1.524
C12:C13: 1.373
C13:C14: 1.410
C14:N15: 1.361
N15:C16: 1.310
C16:N17: 1.359
N17:C18: 1.313
C18:C19: 1.415
C19:C20: 1.413
C20-Cl21: 1.723
C20:C22: 1.379
C22-O23: 1.347
C8:C3: 1.406
C22:C12: 1.429
C19:C14: 1.409

angle: value (degrees)
C1-S2-C3: 99.6
S2-C3-C4: 119.0
S2-C3-C8: 121.6
C4-C3-C8: 119.5
C3-C4-C5: 120.9
C4-C5-C6: 119.7
C5-C6-C7: 119.8
C6-C7-C8: 121.1
C7-C8-C9: 120.9
C7-C8-C3: 119.0
C9-C8-C3: 120.1
C8-C9-C10: 115.3
C8-C9-F11: 105.8
C8-C9-C12: 111.7

Cc1ccc(COC(=N)Cc2ccncc2)cc1:

bond: length (Å)
C1-C2: 1.502
C2:C3: 1.398
C3:C4: 1.385
C4:C5: 1.397
C5-C6: 1.499
C6-O7: 1.445
O7-C8: 1.347
C8=N9: 1.269
C8-C10: 1.507
C10-C11: 1.511
C11:C12: 1.392
C12:C13: 1.388
C13:N14: 1.336
N14:C15: 1.334
C15:C16: 1.391
C5:C17: 1.390
C17:C18: 1.394
C18:C2: 1.391
C16:C11: 1.389

angle: value (degrees)
C1-C2-C3: 120.2
C1-C2-C18: 121.5
C3-C2-C18: 118.3
C2-C3-C4: 120.8
C3-C4-C5: 120.7
C4-C5-C6: 119.4
C4-C5-C17: 118.8
C6-C5-C17: 121.5
C5-C6-O7: 108.5
C6-O7-C8: 115.9
O7-C8-N9: 122.0
O7-C8-C10: 109.8
N9-C8-C10: 128.1
C8-C10-C11: 108.2

CC(=O)c1ncccc1C(=O)[C@@H]1CCN[C@@H]2[C@H](NO)CCO[C@]21O:

bond: length (Å)
C1-C2: 1.499
C2=O3: 1.215
C2-C4: 1.500
C4:N5: 1.337
N5:C6: 1.332
C6:C7: 1.389
C7:C8: 1.385
C8:C9: 1.392
C9-C10: 1.505
C10=O11: 1.211
C10-C12: 1.529
C12-C13: 1.534
C13-C14: 1.520
C14-N15: 1.476
N15-C16: 1.465
C16-C17: 1.532
C17-N18: 1.466
N18-O19: 1.434
C17-C20: 1.522
C20-C21: 1.517
C21-O22: 1.423
O22-C23: 1.419
C23-O24: 1.402
C9:C4: 1.399
C23-C12: 1.535
C23-C16: 1.537

angle: value (degrees)
C1-C2-O3: 122.7
C1-C2-C4: 117.5
O3-C2-C4: 119.8
C2-C4-N5: 115.1
C2-C4-C9: 121.5
N5-C4-C9: 123.3
C4-N5-C6: 118.1
N5-C6-C7: 123.1
C6-C7-C8: 118.4
C7-C8-C9: 119.6
C8-C9-C10: 115.8
C8-C9-C4: 117.4
C10-C9-C4: 126.8
C9-C10-O11: 118.2